## Calculated bond dissociation enthalpies (isolated molecules, 298.15 K, from a machine-learned potential, ±0.5 kcal/mol)

### CC(O)(C#N)B(O)O

bond: radicals formed; bond dissociation enthalpy (kcal/mol)
- B-O: CC(O)([B]O)C#N + [OH]; 152.4
- O-H: CC(O)(C#N)B([O])O + [H]; 118.2
- O-H: CC([O])(C#N)B(O)O + [H]; 104.7
- C-C: C[C](O)B(O)O + [C]#N; 102.6
- C-H: [CH2]C(O)(C#N)B(O)O + [H]; 102.3
- C-B: C[C](O)C#N + O[B]O; 88.7
- C-O: C[C](C#N)B(O)O + [OH]; 78.6
- C-C: [CH3] + N#C[C](O)B(O)O; 70.0

### CC(O)(C#N)C#N

- O-H: CC([O])(C#N)C#N + [H]; 111.1
- C-H: [CH2]C(O)(C#N)C#N + [H]; 105.8
- C-C: C[C](O)C#N + [C]#N; 96.8
- C-O: C[C](C#N)C#N + [OH]; 76.8
- C-C: [CH3] + N#C[C](O)C#N; 74.1

### CC(O)(C#N)C(N)=O

- N-H: CC(O)(C#N)C([NH])=O + [H]; 115.4
- O-H: CC([O])(C#N)C(N)=O + [H]; 108.7
- C-H: [CH2]C(O)(C#N)C(N)=O + [H]; 104.0
- C-N: CC(O)([C]=O)C#N + [NH2]; 103.8
- C-C: C[C](O)C(N)=O + [C]#N; 100.4
- C-O: C[C](C#N)C(N)=O + [OH]; 82.1
- C-C: C[C](O)C#N + N[C]=O; 73.7
- C-C: [CH3] + N#C[C](O)C(N)=O; 70.8

### CC(O)(C#N)C1CC1

- C-C: C[C](O)C1CC1 + [C]#N; 113.1
- C-H: CC(O)(C#N)C1[CH]C1 + [H]; 109.2
- O-H: CC([O])(C#N)C1CC1 + [H]; 108.5
- C-H: CC(O)(C#N)[C]1CC1 + [H]; 108.2
- C-H: [CH2]C(O)(C#N)C1CC1 + [H]; 104.4
- C-C: C[C](O)C#N + [CH]1CC1; 87.4
- C-O: C[C](C#N)C1CC1 + [OH]; 83.6
- C-C: [CH3] + N#C[C](O)C1CC1; 77.5